# Electron affinities of radicals (computed, gas phase, 298.15 K, machine-learned potential, ±0.5 kcal/mol)

| radical | anion | electron affinity (kcal/mol) |
| --- | --- | --- |
| CC(C)(C)[C](O)C(=O)OCC1CC1 | CC(C)(C)[C-](O)C(=O)OCC1CC1 | 27.9 |
| [NH]C(O)([SiH3])Cc1ccco1 | [NH-]C(O)([SiH3])Cc1ccco1 | 39.1 |
| [CH2]C(=O)Oc1nccc(N(C)C)n1 | [CH2-]C(=O)Oc1nccc(N(C)C)n1 | 49.4 |
| [NH]c1ncccc1Cc1ccccc1 | [NH-]c1ncccc1Cc1ccccc1 | 50.1 |
| CC(C)(C)C([O])C(=O)OCC1CC1 | CC(C)(C)C([O-])C(=O)OCC1CC1 | 58.4 |
| [C]#Cc1cocc1C#C | [C-]#Cc1cocc1C#C | 73.7 |
| CCCC(=O)[CH]C(=O)O | CCCC(=O)[CH-]C(=O)O | 75.1 |
| CCCC(=O)CC([O])=O | CCCC(=O)CC(=O)[O-] | 89.0 |